Geometry (calculated, isolated molecules, Å, at the energy minimum)

CN(C)[C@]12CCSC[C@H]1[C@H](N)CC2, C10H20N2S:

33
C10H20N2S
C -1.7911 -0.0469 -1.7629
N -1.6551 0.3199 -0.3629
C -2.8162 -0.1798 0.3605
C -0.3756 -0.0606 0.2663
C -0.2185 0.7354 1.5734
C -0.1157 2.2362 1.3593
S 1.4008 2.6809 0.4844
C 1.1249 1.6561 -0.9777
C 0.8303 0.2000 -0.6549
C 1.9852 -0.5625 -0.0069
N 3.0358 -0.8122 -0.9873
C 1.3117 -1.8015 0.6383
C -0.2089 -1.5644 0.5682
H -1.6689 -1.1243 -1.9517
H -2.7924 0.2303 -2.0881
H -1.0841 0.4958 -2.3844
H -3.7130 0.2643 -0.0688
H -2.7780 0.1044 1.4080
H -2.9200 -1.2729 0.3040
H -1.0640 0.5188 2.2280
H 0.6715 0.3866 2.1004
H -0.0757 2.7624 2.3121
H -0.9760 2.5985 0.7974
H 0.3077 2.0922 -1.5535
H 2.0384 1.7179 -1.5683
H 0.6394 -0.3124 -1.6043
H 2.4310 0.0655 0.7643
H 3.8659 -1.1721 -0.5358
H 2.7349 -1.5168 -1.6504
H 1.6497 -1.9386 1.6653
H 1.5952 -2.7006 0.0902
H -0.7232 -1.8548 1.4845
H -0.6461 -2.1448 -0.2467

Rotational constants (GHz): 0.837, 0.711, 0.524

C[S@](=O)CO[SiH2]c1cccs1, C6H10O2S2Si:

21
C6H10O2S2Si
C -0.1746 3.3259 1.2411
S -0.8841 2.1945 0.0459
O -1.4402 1.0537 0.8270
C 0.6973 1.5549 -0.5972
O 1.4408 0.9522 0.4050
Si 1.1232 -0.5223 1.1029
C 0.2834 -1.6690 -0.0730
C -1.0499 -1.7985 -0.4022
C -1.2972 -2.8074 -1.3665
C -0.1494 -3.4383 -1.7661
S 1.2177 -2.8080 -0.9674
H -1.0001 3.7063 1.8363
H 0.5294 2.7797 1.8635
H 0.3141 4.1424 0.7116
H 1.2528 2.3902 -1.0253
H 0.4120 0.8516 -1.3837
H 2.4669 -1.0680 1.3703
H 0.3904 -0.3716 2.3647
H -1.8103 -1.1702 0.0360
H -2.2762 -3.0580 -1.7452
H -0.0461 -4.2404 -2.4776

Rotational constants (GHz): 1.590, 0.435, 0.385

C=CCC[C@H](Br)c1ccncc1, C10H12BrN:

24
C10H12BrN
C 2.2191 -1.7907 -0.4332
C 2.0212 -1.3523 0.8092
C 0.6749 -1.1687 1.4382
C 0.4142 0.2800 1.8651
C 0.4207 1.2322 0.6789
Br 0.1627 3.0647 1.3373
C -0.6201 0.9249 -0.3550
C -0.2513 0.6742 -1.6706
C -1.2345 0.3451 -2.5985
N -2.5310 0.2518 -2.3030
C -2.8768 0.5014 -1.0351
C -1.9736 0.8372 -0.0377
H 3.2141 -1.9084 -0.8378
H 1.3853 -2.0512 -1.0725
H 2.8798 -1.0979 1.4233
H 0.6015 -1.7968 2.3288
H -0.1016 -1.4997 0.7464
H 1.1779 0.6038 2.5735
H -0.5466 0.3478 2.3762
H 1.4015 1.2550 0.2127
H 0.7860 0.7282 -1.9718
H -0.9653 0.1466 -3.6280
H -3.9329 0.4294 -0.8100
H -2.3251 1.0434 0.9638

Rotational constants (GHz): 0.705, 0.566, 0.371

CC(=O)/C(=C/CC(=O)O)C1CC1, C9H12O3:

24
C9H12O3
C 0.2445 2.5149 1.7279
C -0.3619 2.1089 0.4058
O -0.9467 2.9226 -0.2824
C -0.2261 0.6969 -0.0705
C 0.5727 -0.1543 0.5914
C 0.9035 -1.5485 0.1688
C 2.3297 -1.9099 0.4925
O 3.1003 -1.2517 1.1391
O 2.6541 -3.1086 -0.0312
C -0.9673 0.3715 -1.3182
C -1.7301 -0.9188 -1.4634
C -2.4692 0.3751 -1.2875
H -0.0035 3.5556 1.9091
H -0.1412 1.8985 2.5388
H 1.3276 2.3989 1.7097
H 1.0648 0.1754 1.4963
H 0.2769 -2.2793 0.6894
H 0.7351 -1.7097 -0.8934
H 3.5692 -3.2789 0.2255
H -0.5355 0.7831 -2.2210
H -1.7452 -1.3924 -2.4334
H -1.7286 -1.6011 -0.6267
H -2.9847 0.7977 -2.1349
H -2.9384 0.5545 -0.3318

Rotational constants (GHz): 1.337, 0.557, 0.411

CC(=O)/C(=C\CC(=O)O)C1CC1, C9H12O3:

24
C9H12O3
C -1.5718 -2.1708 0.1327
C -1.2891 -0.6970 0.1843
O -2.1192 0.0743 0.6459
C 0.0275 -0.2281 -0.3268
C 0.1703 0.9697 -0.9187
C -0.8783 2.0181 -1.1426
C -0.8306 3.0575 -0.0251
O -0.3537 4.1497 -0.1661
O -1.3419 2.6512 1.1401
C 1.1681 -1.1780 -0.1871
C 2.5484 -0.6744 0.1071
C 1.7762 -1.3977 1.1753
H -2.6038 -2.3501 0.4152
H -0.9049 -2.6878 0.8233
H -1.3749 -2.5654 -0.8636
H 1.1606 1.2216 -1.2801
H -0.6752 2.5452 -2.0702
H -1.8746 1.5810 -1.1783
H -1.6732 1.7365 1.0435
H 1.1121 -2.0598 -0.8131
H 2.6813 0.3895 0.2304
H 3.3769 -1.1875 -0.3552
H 1.3889 -0.7996 1.9873
H 2.0808 -2.3981 1.4416

Rotational constants (GHz): 1.342, 0.643, 0.509